Distorted molecules: calculated positions (Å) and forces (eV/Å, ±0.009); atoms in the order of the SMILES, hydrogens last

N[C@H]1CC[C@H]1OC(F)(F)F

Energy above the relaxed shape: 9.998 eV

N1: at (-1.812, 0.583, -0.963); force (-6.489, 12.930, 25.984)
C2: at (-0.709, 1.054, -0.358); force (7.762, -0.345, -10.393)
C3: at (-0.185, 1.717, 0.761); force (-5.093, 3.895, 6.050)
C4: at (1.080, 1.069, 0.910); force (5.870, 0.391, -2.010)
C5: at (0.716, -0.014, -0.153); force (1.071, 6.108, -2.572)
O6: at (0.153, -0.912, 0.571); force (-1.222, -12.060, 0.591)
C7: at (0.236, -2.221, -0.110); force (1.295, -0.897, -3.442)
F8: at (-0.513, -2.233, -1.490); force (2.239, 0.740, 3.982)
F9: at (1.680, -2.748, -0.559); force (-3.690, 2.730, 1.207)
F10: at (-0.167, -3.311, 0.460); force (-0.588, 1.862, 0.769)
H11: at (-2.259, -0.214, 0.058); force (0.800, 2.346, -3.761)
H12: at (-1.776, 0.097, -1.552); force (2.134, -16.044, -19.851)
H13: at (-0.147, 1.458, -1.352); force (-0.920, 0.360, 1.734)
H14: at (-0.222, 2.881, 0.927); force (-0.197, -2.128, -0.648)
H15: at (-0.968, 1.297, 1.506); force (1.260, 0.864, 0.289)
H16: at (1.922, 1.750, 0.404); force (-1.602, -1.254, 1.097)
H17: at (1.556, 0.714, 1.873); force (-1.076, 0.366, -0.966)
H18: at (1.439, -0.277, -1.038); force (-1.552, 0.138, 1.938)

C[S@](=O)[C@@H](Cl)CB(O)O

Energy above the relaxed shape: 2.088 eV

C1: at (2.313, -1.252, 0.024); force (0.398, -2.994, 3.063)
S2: at (1.841, -0.201, -1.216); force (-2.694, -1.606, -3.439)
O3: at (2.300, 1.128, -0.950); force (1.103, 2.615, 1.153)
C4: at (-0.052, -0.090, -0.931); force (3.999, -5.987, -6.381)
Cl5: at (-0.657, -1.847, -1.299); force (0.281, 1.053, 0.334)
C6: at (-0.384, 0.345, 0.247); force (-2.033, 2.266, 11.455)
B7: at (-1.862, 0.845, 0.465); force (-1.364, 0.301, -3.351)
O8: at (-2.485, 1.178, -0.803); force (-0.447, -0.227, 3.174)
O9: at (-2.636, 0.979, 1.576); force (2.415, -1.119, 2.386)
H10: at (2.048, -0.844, 1.038); force (0.357, -0.281, -0.847)
H11: at (3.427, -1.286, -0.066); force (-0.853, -0.100, 0.196)
H12: at (1.883, -2.366, -0.022); force (0.861, 2.597, -0.340)
H13: at (-0.387, 0.403, -1.762); force (-0.764, 1.493, -1.943)
H14: at (0.210, 1.233, 0.552); force (0.114, -0.068, -0.478)
H15: at (-0.120, -0.379, 1.162); force (-0.418, 1.105, -1.969)
H16: at (-3.408, 1.385, -0.522); force (0.855, -0.033, -0.819)
H17: at (-2.086, 0.658, 2.392); force (-1.809, 0.985, -2.193)